# Calculated conformers of N[C@@H](NO)OB(O)C[C@H]1SCC[C@@H]2CCCO[C@@H]21 (isolated molecules, atoms numbered as in the SMILES, hydrogens last, from a machine-learned potential, ±0.1 kcal/mol)

conformer  shape                                                                                                                                                                                   ΔE (kcal/mol)
1          H19-N1-C2-N3 -66°; N1-C2-N3-O4 -166°; C2-N3-O4-H23 -107°; N1-C2-O5-B6 75°; C2-O5-B6-O7 -3°                                                                                              0.00
2          H19-N1-C2-N3 65°; N1-C2-N3-O4 179°; C2-N3-O4-H23 -52°; N1-C2-O5-B6 124°; C2-O5-B6-O7 -174°                                                                                              0.68
3          H19-N1-C2-N3 69°; N1-C2-N3-O4 47°; C2-N3-O4-H23 107°; N1-C2-O5-B6 85°; C2-O5-B6-O7 8°; C8 on C9 axial; C14 on C13 equatorial; O17 on C18 axial; C12 on C13 axial; C9 on C18 equatorial  0.94
4          H19-N1-C2-N3 -67°; N1-C2-N3-O4 -167°; C2-N3-O4-H23 -106°; N1-C2-O5-B6 87°; C2-O5-B6-O7 179°                                                                                             1.74
5          H19-N1-C2-N3 53°; N1-C2-N3-O4 70°; C2-N3-O4-H23 -119°; N1-C2-O5-B6 -38°; C2-O5-B6-O7 2°; hydrogen bond N1-H···O7 2.11 Å                                                                 4.35